One bond to hydrogen stretched or pressed, computed positions (bohr) and forces (hartree/bohr, ±0.00018). Atoms in the order of the SMILES, hydrogens last

molecule	bond	relaxed length (bohr)	length (bohr)	force on H, away from its neighbour (hartree/bohr)	energy above the relaxed shape (hartree)
CC[C@H]1C[C@@H]1CC#N	C4–H16	2.040	1.797	0.1296	0.0139

# CC[C@H]1C[C@@H]1CC#N

atom	x (bohr)	y (bohr)	z (bohr)	Fx (hartree/bohr)	Fy (hartree/bohr)	Fz (hartree/bohr)
C1	-1.470	-3.690	-1.976	0.0003	0.0000	-0.0003
C2	0.383	-3.226	0.176	-0.0001	-0.0006	0.0007
C3	0.016	-0.671	1.369	-0.0013	0.0012	0.0000
C4	2.168	0.617	2.705	-0.1107	0.0598	-0.0014
C5	1.248	1.594	0.200	-0.0013	0.0006	0.0003
C6	-0.147	4.081	0.123	0.0001	-0.0005	-0.0002
C7	-1.870	4.214	-2.041	0.0002	0.0002	0.0003
N8	-3.206	4.274	-3.768	-0.0002	-0.0001	-0.0002
H9	-1.158	-5.528	-2.849	-0.0002	0.0003	0.0001
H10	-1.280	-2.244	-3.432	-0.0001	-0.0002	0.0003
H11	-3.413	-3.632	-1.292	0.0002	0.0001	-0.0001
H12	0.179	-4.694	1.614	0.0000	0.0002	-0.0003
H13	2.323	-3.358	-0.521	0.0002	-0.0001	-0.0002
H14	-1.847	-0.340	2.158	0.0001	-0.0001	-0.0004
H15	1.749	1.731	4.365	-0.0015	0.0005	-0.0007
H16	3.753	-0.228	2.740	0.1142	-0.0612	0.0020
H17	2.440	1.231	-1.423	0.0002	-0.0002	0.0002
H18	-1.253	4.323	1.845	0.0000	0.0000	0.0000
H19	1.164	5.666	0.008	-0.0001	0.0001	0.0000